# Electron affinities of radicals, calculated (gas phase, 298.15 K, ±2 kJ/mol)

radical	anion	electron affinity (kJ/mol)
[CH2]C(=O)Nc1ccnc(O)c1	[CH2-]C(=O)Nc1ccnc(O)c1	213.6
CC(=O)[N]c1ccnc(O)c1	CC(=O)[N-]c1ccnc(O)c1	306.9
CC(=O)Nc1ccnc([O])c1	CC(=O)Nc1ccnc([O-])c1	278.5
[CH2]C(=O)Oc1ccnc(O)c1	[CH2-]C(=O)Oc1ccnc(O)c1	239.9
CC(=O)Oc1ccnc([O])c1	CC(=O)Oc1ccnc([O-])c1	291.6